Electron affinities of radicals, calculated (gas phase, 298.15 K, ±0.02 eV)

radical	anion	electron affinity (eV)
C[C](C(=O)O)C1CO1	C[C-](C(=O)O)C1CO1	1.886
C[C](C(=O)O)c1ccc(C(F)(F)F)cc1	C[C-](C(=O)O)c1ccc(C(F)(F)F)cc1	2.216
C[C](C(=O)O)S(C)=O	C[C-](C(=O)O)S(C)=O	2.538
[CH2]S(=O)C(C)C(=O)O	[CH2-]S(=O)C(C)C(=O)O	2.630
CC(C([O])=O)C1CO1	CC(C(=O)[O-])C1CO1	3.628
CC(C([O])=O)c1ccc(C(F)(F)F)cc1	CC(C(=O)[O-])c1ccc(C(F)(F)F)cc1	3.848
CC(C([O])=O)S(C)=O	CC(C(=O)[O-])S(C)=O	4.080
CC(C([O])=O)[N+](=O)[O-]	CC(C(=O)[O-])[N+](=O)[O-]	4.276